# Calculated bond dissociation enthalpies (isolated molecules, 298.15 K, ±0.02 eV)

## C=C(C)C1C=CCCC1F

bond: radicals formed | bond dissociation enthalpy (eV)
C-H: C=C(C)[C]1C=CCCC1F + [H] | 3.392
C-C: C=[C]C + FC1[CH]C=CCC1 | 3.601
C-H: C=C(C)C1C=C[CH]CC1F + [H] | 3.658
C-H: [CH2]C(=C)C1C=CCCC1F + [H] | 3.839
C-H: C=C(C)C1C=CCC[C]1F + [H] | 4.268
C-C: C=[C]C1C=CCCC1F + [CH3] | 4.301
C-H: C=C(C)C1C=CC[CH]C1F + [H] | 4.346
C-H: C=C(C)C1C=[C]CCC1F + [H] | 4.750
C-H: C=C(C)C1[C]=CCCC1F + [H] | 4.775
C-H: [CH]=C(C)C1C=CCCC1F + [H] | 4.861
C-F: C=C(C)C1[CH]CCC=C1 + [F] | 4.972

## C=C(C)C1CCC=CC1C(C)C

C-C: C=C(C)C1[CH]C=CCC1 + C[CH]C | 3.082
C-H: C=C(C)C1CCC=C[C]1C(C)C + [H] | 3.582
C-H: C=C(C)C1C[CH]C=CC1C(C)C + [H] | 3.627
C-H: C=C(C)[C]1CCC=CC1C(C)C + [H] | 3.729
C-C: C=C(C)C1CCC=CC1[CH]C + [CH3] | 3.814
C-H: [CH2]C(=C)C1CCC=CC1C(C)C + [H] | 3.826
C-C: C=[C]C + CC(C)C1[CH]CCC=C1 | 4.196
C-H: C=C(C)C1CCC=CC1[C](C)C + [H] | 4.196
C-C: C=[C]C1CCC=CC1C(C)C + [CH3] | 4.284
C-H: C=C(C)C1[CH]CC=CC1C(C)C + [H] | 4.286
C-H: [CH2]C(C)C1C=CCCC1C(=C)C + [H] | 4.375
C-H: C=C(C)C1CCC=[C]C1C(C)C + [H] | 4.699
C-H: C=C(C)C1CC[C]=CC1C(C)C + [H] | 4.736
C-H: [CH]=C(C)C1CCC=CC1C(C)C + [H] | 4.858

## C=C(C)C1CCC=CC1c1ccccc1

C-H: C=C(C)C1CCC=C[C]1c1ccccc1 + [H] | 3.351
C-H: C=C(C)C1C[CH]C=CC1c1ccccc1 + [H] | 3.639
C-H: C=C(C)[C]1CCC=CC1c1ccccc1 + [H] | 3.781
C-C: C=C(C)C1[CH]C=CCC1 + [c]1ccccc1 | 3.790
C-H: [CH2]C(=C)C1CCC=CC1c1ccccc1 + [H] | 3.818
C-C: C=[C]C + [CH]1CCC=CC1c1ccccc1 | 4.241
C-C: C=[C]C1CCC=CC1c1ccccc1 + [CH3] | 4.289
C-H: C=C(C)C1[CH]CC=CC1c1ccccc1 + [H] | 4.291
C-H: C=C(C)C1CC[C]=CC1c1ccccc1 + [H] | 4.742
C-H: C=C(C)C1CCC=[C]C1c1ccccc1 + [H] | 4.754
C-H: [CH]=C(C)C1CCC=CC1c1ccccc1 + [H] | 4.854
C-H: C=C(C)C1CCC=CC1c1c[c]ccc1 + [H] | 4.871
C-H: C=C(C)C1CCC=CC1c1[c]cccc1 + [H] | 4.876
C-H: C=C(C)C1CCC=CC1c1cc[c]cc1 + [H] | 4.892

## C=CC1C=CCCC1

C-H: C=C[C]1C=CCCC1 + [H] | 3.175
C-H: C=CC1C=C[CH]CC1 + [H] | 3.639
C-C: [CH]=C + [CH]1C=CCCC1 | 3.654
C-H: C=CC1C=CC[CH]C1 + [H] | 4.284
C-H: C=CC1[CH]CCC=C1 + [H] | 4.309
C-H: C=[C]C1C=CCCC1 + [H] | 4.669
C-H: C=CC1C=[C]CCC1 + [H] | 4.727
C-H: C=CC1[C]=CCCC1 + [H] | 4.753
C-H: [CH]=CC1C=CCCC1 + [H] | 4.819

## C=CC1C=CCCC1B(O)O

C-H: C=C[C]1C=CCCC1B(O)O + [H] | 3.113
C-C: [CH]=C + OB(O)C1[CH]C=CCC1 | 3.639
C-H: C=CC1C=C[CH]CC1B(O)O + [H] | 3.646
C-H: C=CC1C=CCC[C]1B(O)O + [H] | 3.969
C-H: C=CC1C=CC[CH]C1B(O)O + [H] | 4.274
C-B: C=CC1[CH]CCC=C1 + O[B]O | 4.425
C-H: C=[C]C1C=CCCC1B(O)O + [H] | 4.684
C-H: C=CC1C=[C]CCC1B(O)O + [H] | 4.721
C-H: C=CC1[C]=CCCC1B(O)O + [H] | 4.753
C-H: [CH]=CC1C=CCCC1B(O)O + [H] | 4.817
O-H: C=CC1C=CCCC1B([O])O + [H] | 4.990
B-O: C=CC1C=CCCC1[B]O + [OH] | 6.521

## C=CC1C=CCCC1COC

C-H: C=C[C]1C=CCCC1COC + [H] | 3.364
C-O: C=CC1C=CCCC1C[O] + [CH3] | 3.618
C-H: C=CC1C=C[CH]CC1COC + [H] | 3.635
C-C: [CH]=C + COCC1[CH]C=CCC1 | 3.671
C-O: [CH2]C1CCC=CC1C=C + C[O] | 3.732
C-C: C=CC1[CH]CCC=C1 + [CH2]OC | 3.758
C-H: C=CC1C=CCCC1[CH]OC + [H] | 4.127
C-H: [CH2]OCC1CCC=CC1C=C + [H] | 4.173
C-H: C=CC1C=CCC[C]1COC + [H] | 4.266
C-H: C=CC1C=CC[CH]C1COC + [H] | 4.306
C-H: C=[C]C1C=CCCC1COC + [H] | 4.675
C-H: C=CC1C=[C]CCC1COC + [H] | 4.736
C-H: C=CC1[C]=CCCC1COC + [H] | 4.760
C-H: [CH]=CC1C=CCCC1COC + [H] | 4.824